## Enthalpies of isomers (calculated, isolated molecules, 298.15 K)

### C9H7F3O (±1 kJ/mol)

isomer	relative enthalpy (kJ/mol)
C#C/C=C/C=C\C=C\OC(F)(F)F	7
C#C/C=C/C=C\C=C/OC(F)(F)F	6
C#C/C=C/C=C/C=C/OC(F)(F)F	2
C#C/C=C/C=C/C=C\OC(F)(F)F	0

### C11H13NO (±1 kJ/mol)

isomer	relative enthalpy (kJ/mol)
OC/C=C\[C@H]1C[C@H]1c1ccncc1	9
OC/C=C\[C@H]1C[C@@H]1c1ccncc1	2
OC/C=C/[C@H]1C[C@H]1c1ccncc1	1
OC/C=C/[C@H]1C[C@@H]1c1ccncc1	0

### C9H8F2O (±2 kJ/mol)

isomer	relative enthalpy (kJ/mol)
FC(F)/C=C/Oc1ccccc1	64
O/C=C\c1cccc(C(F)F)c1	20
O=C[C@H](c1ccccc1)C(F)F	0